Computed electron affinities of radicals (isolated molecules, 298.15 K, ±3 kJ/mol)

radical	anion	electron affinity (kJ/mol)
CS(=O)(=O)[C]1CCC(COc2cccc(C=O)c2)N1	CS(=O)(=O)[C-]1CCC(COc2cccc(C=O)c2)N1	134
[CH2]S(=O)(=O)C1CCC(COc2cccc(C=O)c2)N1	[CH2-]S(=O)(=O)C1CCC(COc2cccc(C=O)c2)N1	247